# Computed conformers (gas phase, atoms numbered as in the SMILES, hydrogens last, ±0.4 kJ/mol)

## O=[N+]([O-])c1ccc2ccc(S)cc2n1

conformer: shape, energy above the lowest (kJ/mol)
- 1: O1-N2-C4-C5 -178°; C9-C10-S11-H19 180°, 0.00
- 2: O1-N2-C4-C5 1°; C9-C10-S11-H19 1°, 1.68

## O=[N+]([O-])c1ccc2ccc(S)nc2c1

- 1: O1-N2-C4-C5 0°; C9-C10-S11-H19 -179°, 0.00
- 2: O1-N2-C4-C5 -1°; C9-C10-S11-H19 0°, 4.97